# Computed heats of reaction (gas phase, 298.15 K, machine-learned potential, ±0.03 eV)

reaction: type | reaction enthalpy (eV) | Gibbs energy of reaction (eV)
CC(N)CC(F)F + formic acid (O=CO) ⇌ NC(CC(F)F)C(=O)O + methane (C): reverse of the exchange of groups with methane | -0.350 | -0.275
NCCC(F)F + carbon dioxide (O=C=O) ⇌ NC(CC(F)F)C(=O)O: reverse of the loss of carbon dioxide | 0.230 | 0.690
COC(=O)C(N)CC(F)F + water (O) ⇌ NC(CC(F)F)C(=O)O + methanol (CO): reverse of the esterification with methanol | 0.227 | 0.175
CNC(=O)C(N)CC(F)F + water (O) ⇌ NC(CC(F)F)C(=O)O + methylamine (CN): reverse of the condensation of the acid with methylamine | 0.364 | 0.317